Tautomeric equilibria, computed (gas phase, 298.15 K, from a machine-learned potential, ±0.04 eV)

tautomer A: tautomer B, ΔH (A to B) (eV), ΔG (A to B) (eV)
CC(N)CC(C)c1ccnc(S)c1: CC(N)CC(C)c1cc[nH]c(=S)c1, 0.046, 0.065
CC(NC(=O)C1CCCCOC1)c1ncc2c(n1)SCOC2: CC(NC(O)=C1CCCCOC1)c1ncc2c(n1)SCOC2, 1.021, 1.043
CC(NC(=O)C1CCCCOC1)c1ncc2c(n1)SCOC2: CC(N=C(O)C1CCCCOC1)c1ncc2c(n1)SCOC2, 0.638, 0.674
CC(O)(C[N+](=O)[O-])c1cnon1: CC(O)(C=[N+]([O-])O)c1cnon1, 0.524, 0.520
CC(O)Cc1ncc(NC(=O)CC(F)F)c(N)n1: CC(O)Cc1ncc(NC(=O)CC(F)F)c(=N)[nH]1, 0.396, 0.383
CC(O)Cc1ncc(NC(=O)CC(F)F)c(N)n1: CC(O)CC1=NC(=N)C(NC(=O)CC(F)F)C=N1, 1.227, 1.201
CC(O)Cc1ncc(NC(=O)CC(F)F)c(N)n1: CC(O)Cc1ncc(NC(O)=CC(F)F)c(N)n1, 0.920, 0.910
CC(O)Cc1ncc(NC(=O)CC(F)F)c(N)n1: CC(O)CC1=NC(=N)C(NC(O)=CC(F)F)C=N1, 2.275, 2.269
CC(OB(O)c1cnn[nH]1)(B(O)O)C1CNCc2[nH]nnc21: CC(OB(O)c1cnn[nH]1)(B(O)O)C1CNCc2nn[nH]c21, 0.217, 0.195
CC(OB(O)c1cnn[nH]1)(B(O)O)C1CNCc2[nH]nnc21: CC(OB(O)c1cn[nH]n1)(B(O)O)C1CNCc2nn[nH]c21, -0.067, -0.087
CC(OB(O)c1cnn[nH]1)(B(O)O)C1CNCc2[nH]nnc21: CC(OB(O)c1c[nH]nn1)(B(O)O)C1CNCc2[nH]nnc21, 0.082, 0.110
CC(OB(O)c1cnn[nH]1)(B(O)O)C1CNCc2[nH]nnc21: CC(OB(O)c1c[nH]nn1)(B(O)O)C1CNCc2n[nH]nc21, 0.112, 0.110